## Computed bonds broken and formed (gas phase, 298.15 K, bond dissociation enthalpies in kJ/mol, ±1.9 kJ/mol)

CCC=NCC=O + hydrogen chloride (Cl) → CCC=NCCl + formaldehyde (C=O): ΔH 58.1 kJ/mol
  broken: C-C in CCC=NCC=O 298.4, Cl-H in hydrogen chloride (Cl) 431.1
  formed: C-Cl in CCC=NCCl 302.9, C-H in formaldehyde (C=O) 368.5

C=COC(=O)CF + hydrogen ([H][H]) → fluoromethane (CF) + C=COC=O: ΔH -21.8 kJ/mol
  broken: C-C in C=COC(=O)CF 379.5, H-H in hydrogen ([H][H]) 435.4
  formed: C-H in fluoromethane (CF) 422.7, C-H in C=COC=O 414.0